Deprotonation enthalpies, computed (isolated molecules, 298.15 K, ±1.9 kJ/mol):

**O=[N+]([O-])c1cc[nH]n1**

| ion formed | atom | deprotonation enthalpy (kJ/mol) |
| --- | --- | --- |
| O=[N+]([O-])c1cc[n-]n1 | N | 1389 |

**O=[N+]([O-])c1ccn[nH]1**

| ion formed | atom | deprotonation enthalpy (kJ/mol) |
| --- | --- | --- |
| O=[N+]([O-])c1ccn[n-]1 | N | 1389 |